Isomers, computed (gas phase, 298.15 K)

C8H11FS (±0.009 eV)

isomer: ΔH relative to the lowest isomer listed (eV)
C=C[C@@H](S/C=C/F)C1CC1: 0.004
C=C[C@@H](S/C=C\F)C1CC1: 0.000

C8H15FN2O (±0.01 eV)

CC(=O)N[C@@]1(C)CC[C@H](N)[C@H]1F: 0.036
CC(=O)N[C@@]1(C)CC[C@@H](N)[C@H]1F: 0.014
CC(=O)N[C@@]1(C)CC[C@H](N)[C@@H]1F: 0.005
CC(=O)N[C@@]1(C)CC[C@@H](N)[C@@H]1F: 0.000

C16H13FO (±0.03 eV)

COc1ccc(C2=C[C@@H]2c2ccc(F)cc2)cc1: 2.363
Fc1ccc(C=C=CCOc2ccccc2)cc1: 1.705
Fc1ccc(C2=C[C@@H](Oc3ccccc3)C2)cc1: 1.405
Fc1ccc(-c2cccc(/C=C/[C@@H]3CO3)c2)cc1: 1.352
O=C=C(Cc1ccccc1)Cc1ccc(F)cc1: 0.599
CC(=O)c1cccc(/C=C/c2ccc(F)cc2)c1: 0.000

C10H22N2O3S (±0.011 eV)

CC(C)[C@@H]1C[C@@H](NN)C[C@H](O)[C@@H]1S(C)(=O)=O: 0.122
CC(C)[C@@H]1C[C@@H](NN)C[C@@H](O)[C@H]1S(C)(=O)=O: 0.076
CC(C)[C@@H]1C[C@@H](NN)C[C@@H](O)[C@@H]1S(C)(=O)=O: 0.039
CC(C)[C@@H]1C[C@H](NN)C[C@@H](O)[C@H]1S(C)(=O)=O: 0.000

C16H16O2 (±0.012 eV)

COc1ccc([C@@H]2O[C@@H]2c2ccc(C)cc2)cc1: 0.070
COc1ccc([C@@H]2O[C@H]2c2ccc(C)cc2)cc1: 0.000

C17H16ClN3O2S (±0.015 eV)

O=S(=O)(N[C@@H]1CC[C@H](Cl)c2ccncc21)c1ccc2[nH]ccc2c1: 0.024
O=S(=O)(N[C@@H]1CC[C@@H](Cl)c2ccncc21)c1ccc2[nH]ccc2c1: 0.000

C11H13NO (±0.02 eV)

C#CCC[C@@H](CO)c1ccncc1: 1.787
CC#CC[C@@H](CO)c1ccncc1: 1.653
N#C[C@@H](CO)CCc1ccccc1: 0.055
N#CC[C@@H](CO)Cc1ccccc1: 0.000

C8H14O2 (±0.009 eV)

CCCC(=O)/C=C\COC: 0.036
CCCC(=O)/C=C/COC: 0.000